# Reaction thermochemistry, calculated (gas phase, 298.15 K, ±0.5 kcal/mol)

reaction: ΔH (kcal/mol); Gibbs energy of reaction (kcal/mol)
- [SiH3]C(P)Cl + hydrogen chloride (Cl) = [SiH3]CP + chlorine (ClCl): 25.0; 24.4
- CCC#N = [C-]#[N+]CC: 22.6; 22.4
- [C-]#[N+]C(C)Cl + hydrogen chloride (Cl) = [C-]#[N+]CC + chlorine (ClCl): 25.9; 25.5
- [C-]#[N+]CCCl + hydrogen chloride (Cl) = [C-]#[N+]CC + chlorine (ClCl): 26.2; 25.9
- ethane (CC) + methyl isocyanide ([C-]#[N+]C) = [C-]#[N+]CC + methane (C): -4.3; -4.2
- [C-]#[N+]C(Cl)C#CC + hydrogen chloride (Cl) = [C-]#[N+]CC#CC + chlorine (ClCl): 22.8; 22.4
- [C-]#[N+]CC=CC = [C-]#[N+]CC#CC + hydrogen ([H][H]): 42.7; 32.8
- [C-]#[N+]CC#CCCl + hydrogen chloride (Cl) = [C-]#[N+]CC#CC + chlorine (ClCl): 23.0; 22.2
- propyne (C#CC) + [C-]#[N+]CC = [C-]#[N+]CC#CC + methane (C): -0.7; -0.7
- CC#CCC#N = [C-]#[N+]CC#CC: 23.6; 23.4
- N#CCC#N = [C-]#[N+]CC#N: 24.2; 23.5
- [C-]#[N+]CC(N)=O = [C-]#[N+]CC#N + water (O): 25.5; 14.4
- acetonitrile (CC#N) + methyl isocyanide ([C-]#[N+]C) = [C-]#[N+]CC#N + methane (C): 7.5; 7.7
- hydrogen cyanide (C#N) + [C-]#[N+]CC = [C-]#[N+]CC#N + methane (C): 1.0; 1.2
- [C-]#[N+]C(Cl)C#N + hydrogen chloride (Cl) = [C-]#[N+]CC#N + chlorine (ClCl): 19.5; 19.2
- ethane (CC) + [C-]#[N+]CC=C = [C-]#[N+]CC(=C)C + methane (C): -6.4; -5.7
- [C-]#[N+]CC(=C)CCl + hydrogen chloride (Cl) = [C-]#[N+]CC(=C)C + chlorine (ClCl): 26.6; 26.2
- [C-]#[N+]CC(C)(Br)CBr = [C-]#[N+]CC(=C)C + bromine (BrBr): 28.2; 16.4
- [C-]#[N+]CC(C)(C)O = [C-]#[N+]CC(=C)C + water (O): 14.9; 3.2
- [C-]#[N+]CC(C)CCl = [C-]#[N+]CC(=C)C + hydrogen chloride (Cl): 14.3; 3.5
- [C-]#[N+]CC(C)(C)Br = [C-]#[N+]CC(=C)C + hydrogen bromide (Br): 19.2; 8.0
- C=C(C)CC#N = [C-]#[N+]CC(=C)C: 23.0; 22.8
- [C-]#[N+]CC(C)(C)Cl = [C-]#[N+]CC(=C)C + hydrogen chloride (Cl): 17.7; 6.6
- acetic acid (CC(=O)O) + methyl isocyanide ([C-]#[N+]C) = [C-]#[N+]CC(=O)O + methane (C): 2.7; 4.1
- [C-]#[N+]CC(=O)OC + water (O) = [C-]#[N+]CC(=O)O + methanol (CO): 5.4; 4.3
- formic acid (O=CO) + [C-]#[N+]CC = [C-]#[N+]CC(=O)O + methane (C): -3.1; -1.6
- [C-]#[N+]C(Cl)C(=O)O + hydrogen chloride (Cl) = [C-]#[N+]CC(=O)O + chlorine (ClCl): 20.9; 20.4
- [C-]#[N+]CC(=O)NC + water (O) = [C-]#[N+]CC(=O)O + methylamine (CN): 11.0; 10.4
- N#CCC(=O)O = [C-]#[N+]CC(=O)O: 23.5; 23.3
- methyl isocyanide ([C-]#[N+]C) + carbon dioxide (O=C=O) = [C-]#[N+]CC(=O)O: 11.8; 21.2